Conformers of C#CC[C@@H]1C=C1Oc1ccccc1 (calculated, gas phase, atoms numbered as in the SMILES, hydrogens last, machine-learned potential, ±0.4 kJ/mol)

| conformer | shape | energy above the lowest (kJ/mol) |
| --- | --- | --- |
| 1 | C2-C3-C4-C5 155°; C5-C6-O7-C8 0°; C6-O7-C8-C9 -177° | 0.0 |
| 2 | C2-C3-C4-C5 -88°; C5-C6-O7-C8 172°; C6-O7-C8-C9 147° | 1.8 |